# Conformers (computed, isolated molecules, atoms numbered as in the SMILES, hydrogens last, machine-learned potential, ±0.1 kcal/mol)

## O=S(=O)(Nc1ccc2cnc(CO)nc2c1)[C@@H]1CCOC1

conformer	shape	relative energy (kcal/mol)
1	O1-S2-N4-C5 169°; S2-N4-C5-C6 49°; N10-C11-C12-O13 -179°; C11-C12-O13-H28 -2°; O1-S2-C17-C18 61°; hydrogen bond O13-H···N14 2.03 Å	0.00
2	O1-S2-N4-C5 60°; S2-N4-C5-C6 -46°; N10-C11-C12-O13 178°; C11-C12-O13-H28 3°; O1-S2-C17-C18 -175°; hydrogen bond O13-H···N14 2.03 Å	0.48
3	O1-S2-N4-C5 175°; S2-N4-C5-C6 -159°; N10-C11-C12-O13 179°; C11-C12-O13-H28 2°; O1-S2-C17-C18 71°; hydrogen bond O13-H···N14 2.02 Å	1.07
4	O1-S2-N4-C5 179°; S2-N4-C5-C6 -165°; N10-C11-C12-O13 178°; C11-C12-O13-H28 5°; O1-S2-C17-C18 71°; hydrogen bond O13-H···N14 2.03 Å	1.08
5	O1-S2-N4-C5 -178°; S2-N4-C5-C6 -58°; N10-C11-C12-O13 180°; C11-C12-O13-H28 0°; O1-S2-C17-C18 -63°; hydrogen bond O13-H···N14 2.02 Å	1.35

## N#Cc1ccc([C@@H](Br)CCS)cc1

conformer	shape	relative energy (kcal/mol)
1	C5-C6-C7-Br8 120°; C6-C7-C9-C10 180°; C7-C9-C10-S11 -56°; C9-C10-S11-H21 81°	0.00
2	C5-C6-C7-Br8 -61°; C6-C7-C9-C10 58°; C7-C9-C10-S11 59°; C9-C10-S11-H21 63°	0.06
3	C5-C6-C7-Br8 -70°; C6-C7-C9-C10 56°; C7-C9-C10-S11 61°; C9-C10-S11-H21 -82°	0.71
4	C5-C6-C7-Br8 124°; C6-C7-C9-C10 58°; C7-C9-C10-S11 63°; C9-C10-S11-H21 -175°	0.93
5	C5-C6-C7-Br8 114°; C6-C7-C9-C10 61°; C7-C9-C10-S11 177°; C9-C10-S11-H21 65°	1.33

## C#CCCC(N)N

conformer	shape	relative energy (kcal/mol)
1	C2-C3-C4-C5 68°; C3-C4-C5-N6 -174°; C4-C5-N6-H14 58°; C4-C5-N7-H16 -167°	0.00
2	C2-C3-C4-C5 180°; C3-C4-C5-N6 -175°; C4-C5-N6-H14 175°; C4-C5-N7-H16 73°	0.47
3	C2-C3-C4-C5 -55°; C3-C4-C5-N6 -54°; C4-C5-N6-H14 -175°; C4-C5-N7-H16 71°	0.50
4	C2-C3-C4-C5 65°; C3-C4-C5-N6 -170°; C4-C5-N6-H14 -61°; C4-C5-N7-H16 68°	0.57
5	C2-C3-C4-C5 -177°; C3-C4-C5-N6 174°; C4-C5-N6-H14 -64°; C4-C5-N7-H16 -59°	0.91

## Cc1cc([C@@](C)(O)[C@@H]2CC[C@H](C)C2)c2c(c1)cc(F)n2/C=N/O

conformer	shape	relative energy (kcal/mol)
1	C3-C4-C5-C6 100°; C4-C5-O7-H31 57°; C4-C5-C8-C9 -60°; C18-N20-C21-N22 48°; C21-N22-O23-H46 -179°	0.00
2	C3-C4-C5-C6 93°; C4-C5-O7-H31 59°; C4-C5-C8-C9 -60°; C18-N20-C21-N22 50°; C21-N22-O23-H46 -179°	0.07
3	C3-C4-C5-C6 31°; C4-C5-O7-H31 -64°; C4-C5-C8-C9 66°; C18-N20-C21-N22 32°; C21-N22-O23-H46 180°	1.64
4	C3-C4-C5-C6 126°; C4-C5-O7-H31 -59°; C4-C5-C8-C9 -71°; C18-N20-C21-N22 145°; C21-N22-O23-H46 -180°; hydrogen bond O7-H···N22 1.75 Å	2.00
5	C3-C4-C5-C6 141°; C4-C5-O7-H31 -55°; C4-C5-C8-C9 -179°; C18-N20-C21-N22 143°; C21-N22-O23-H46 -179°; hydrogen bond O7-H···N22 1.85 Å	2.58

## Cc1cc([C@@](C)(O)[C@@H]2CC[C@H](C)C2)c2c(c1)cc(F)n2/C=N\O

conformer	shape	relative energy (kcal/mol)
1	C3-C4-C5-C6 106°; C4-C5-O7-H31 58°; C4-C5-C8-C9 -62°; C18-N20-C21-N22 -52°; C21-N22-O23-H46 179°	0.00
2	C3-C4-C5-C6 13°; C4-C5-O7-H31 -62°; C4-C5-C8-C9 -166°; C18-N20-C21-N22 57°; C21-N22-O23-H46 -179°	0.27
3	C3-C4-C5-C6 104°; C4-C5-O7-H31 55°; C4-C5-C8-C9 -61°; C18-N20-C21-N22 54°; C21-N22-O23-H46 -178°	0.93
4	C3-C4-C5-C6 64°; C4-C5-O7-H31 -93°; C4-C5-C8-C9 -62°; C18-N20-C21-N22 -109°; C21-N22-O23-H46 173°; hydrogen bond O7-H···N22 2.29 Å	2.53

## Cc1cc([C@@](C)(O)[C@H]2CC[C@@H](C)C2)c2c(c1)cc(F)n2/C=N/O

conformer	shape	relative energy (kcal/mol)
1	C3-C4-C5-C6 16°; C4-C5-O7-H31 170°; C4-C5-C8-C9 63°; C18-N20-C21-N22 76°; C21-N22-O23-H46 178°	0.00
2	C3-C4-C5-C6 15°; C4-C5-O7-H31 170°; C4-C5-C8-C9 59°; C18-N20-C21-N22 74°; C21-N22-O23-H46 178°	0.09
3	C3-C4-C5-C6 70°; C4-C5-O7-H31 -75°; C4-C5-C8-C9 -172°; C18-N20-C21-N22 -149°; C21-N22-O23-H46 -176°; hydrogen bond O7-H···N22 1.88 Å	0.16
4	C3-C4-C5-C6 89°; C4-C5-O7-H31 59°; C4-C5-C8-C9 -178°; C18-N20-C21-N22 52°; C21-N22-O23-H46 -179°	0.40